Geometry (calculated, gas phase, Å, at the energy minimum)

24
C10H10N2O2
C 2.011 0.020 0.290
N -3.160 2.091 -1.756
C 1.428 0.345 -0.930
C 0.100 -0.008 -1.170
H 1.736 -0.900 2.199
H -3.946 -0.575 2.658
C -2.105 -1.007 -0.465
O -3.418 -0.808 1.890
H 1.983 0.861 -1.697
H -0.346 0.252 -2.122
H -0.630 -1.504 1.767
H 5.036 1.169 0.134
C -0.653 -0.676 -0.214
H -2.402 -1.889 0.096
O 3.293 0.310 0.631
H 4.169 0.460 -1.245
H -2.270 -1.196 -1.525
C -3.111 1.251 -0.961
C 1.263 -0.654 1.259
C -2.983 0.143 -0.051
C 4.060 1.025 -0.318
H 3.611 1.995 -0.536
C -0.054 -0.991 1.008
N -3.613 0.285 1.058

Structure: COc1ccc(C/C(C#N)=N\O)cc1